# Calculated vibrations (gas phase, harmonic)

## FC(F)[C@@H]1C[C@H]1/C=C/C1CCC1, C10H14F2

Harmonic vibrations (cm^-1): 33, 53, 65, 86, 115, 154, 206, 232, 252, 332, 364, 423, 486, 496, 530, 641, 679, 781, 792, 824, 848, 903, 913, 931, 939, 951, 959, 988, 991, 1031, 1041, 1074, 1078, 1103, 1108, 1127, 1159, 1190, 1204, 1213, 1228, 1247, 1256, 1257, 1266, 1284, 1285, 1324, 1332, 1382, 1403, 1421, 1457, 1482, 1491, 1511, 1518, 1721, 3051, 3054, 3059, 3069, 3097, 3115, 3118, 3119, 3125, 3134, 3154, 3175, 3180, 3250
Zero-point energy: 138.5 kcal/mol
Entropy at 298.15 K (vibrations below 60 cm^-1 counted as 60): 460.5 J/(mol K)
Rotational constants (GHz): 3.063, 0.275, 0.271

## CC(C)(C)COC(=O)NCC1CC1, C10H19NO2

Harmonic vibrations (cm^-1): 26, 36, 58, 80, 86, 93, 208, 223, 246, 251, 269, 279, 281, 319, 354, 368, 381, 410, 445, 475, 514, 617, 692, 761, 782, 787, 808, 848, 884, 930, 944, 953, 956, 958, 963, 977, 1028, 1047, 1054, 1062, 1084, 1091, 1135, 1172, 1195, 1204, 1229, 1250, 1259, 1266, 1307, 1323, 1348, 1374, 1400, 1404, 1406, 1433, 1437, 1476, 1483, 1484, 1488, 1493, 1495, 1512, 1514, 1520, 1527, 1556, 1784, 3025, 3027, 3032, 3060, 3062, 3099, 3102, 3104, 3108, 3116, 3116, 3116, 3128, 3144, 3149, 3155, 3232, 3246, 3653
Zero-point energy: 178.4 kcal/mol
Entropy at 298.15 K (vibrations below 60 cm^-1 counted as 60): 508.1 J/(mol K)
Rotational constants (GHz): 1.546, 0.393, 0.364